## Conformers of CCC[C@H](N)c1ccc(Cl)cc1 (computed, gas phase, atoms numbered as in the SMILES, hydrogens last, ±0.1 kcal/mol)

{"conformer": "1", "shape": "C1-C2-C3-C4 179°; C2-C3-C4-N5 -178°; C3-C4-N5-H21 176°; C3-C4-C6-C7 72°", "relative_energy_kcal_per_mol": 0.00}
{"conformer": "2", "shape": "C1-C2-C3-C4 -176°; C2-C3-C4-N5 -63°; C3-C4-N5-H21 -179°; C3-C4-C6-C7 80°", "relative_energy_kcal_per_mol": 0.32}
{"conformer": "3", "shape": "C1-C2-C3-C4 64°; C2-C3-C4-N5 179°; C3-C4-N5-H21 176°; C3-C4-C6-C7 -108°", "relative_energy_kcal_per_mol": 0.52}
{"conformer": "4", "shape": "C1-C2-C3-C4 -178°; C2-C3-C4-N5 62°; C3-C4-N5-H21 56°; C3-C4-C6-C7 -83°", "relative_energy_kcal_per_mol": 0.74}
{"conformer": "5", "shape": "C1-C2-C3-C4 61°; C2-C3-C4-N5 -179°; C3-C4-N5-H21 -62°; C3-C4-C6-C7 59°", "relative_energy_kcal_per_mol": 1.22}